Reaction enthalpies from bond strengths (computed, gas phase, 298.15 K, bond dissociation enthalpies in kJ/mol, from a machine-learned potential, ±2 kJ/mol)

CC(=O)CC(=O)CC(N)=O + CCl → CNC(=O)CC(=O)CC(C)=O + Cl: ΔH -12.9 kJ/mol
  broken: N-H in CC(=O)CC(=O)CC(N)=O 473.7, C-Cl in CCl 349.7
  formed: N-C in CNC(=O)CC(=O)CC(C)=O 405.2, H-Cl in Cl 431.1

Brc1cc(Cc2ccccc2)[nH]n1 + CCl → CCc1ccccc1 + Clc1cc(Br)n[nH]1: ΔH 22.2 kJ/mol
  broken: C-C in Brc1cc(Cc2ccccc2)[nH]n1 415.7, C-Cl in CCl 349.7
  formed: C-C in CCc1ccccc1 324.2, C-Cl in Clc1cc(Br)n[nH]1 419.0

C=CC(C)CCF + F → FCCF + C=CCC: ΔH 61.6 kJ/mol
  broken: C-C in C=CC(C)CCF 313.4, F-H in F 570.3
  formed: C-F in FCCF 469.0, C-H in C=CCC 353.1

CN(C)CC(C#N)c1ccc(F)cc1 + CCl → CC#N + CN(C)CC(Cl)c1ccc(F)cc1: ΔH -16.0 kJ/mol
  broken: C-C in CN(C)CC(C#N)c1ccc(F)cc1 446.1, C-Cl in CCl 349.7
  formed: C-C in CC#N 511.7, C-Cl in CN(C)CC(Cl)c1ccc(F)cc1 300.1

NC(=S)Cc1ccc(Cl)cc1 + [H][H] → S=CCc1ccc(Cl)cc1 + N: ΔH 17.5 kJ/mol
  broken: C-N in NC(=S)Cc1ccc(Cl)cc1 417.9, H-H in [H][H] 435.4
  formed: C-H in S=CCc1ccc(Cl)cc1 387.2, N-H in N 448.6

COCCN(C=O)Cc1ccc([N+](=O)[O-])cc1 + O → COCO + CN(C=O)Cc1ccc([N+](=O)[O-])cc1: ΔH 34.2 kJ/mol
  broken: C-C in COCCN(C=O)Cc1ccc([N+](=O)[O-])cc1 341.0, O-H in O 496.4
  formed: C-O in COCO 408.7, C-H in CN(C=O)Cc1ccc([N+](=O)[O-])cc1 394.5